Computed enthalpies of homolysis (gas phase, 298.15 K, ±2 kJ/mol)

NNc1nccnc1S:

bond: radicals formed | enthalpy of homolysis (kJ/mol)
- C-H: NNc1nc[c]nc1S + [H] | 462
- C-H: NNc1n[c]cnc1S + [H] | 457
- C-N: [NH]N + Sc1[c]nccn1 | 361
- C-S: NNc1[c]nccn1 + [SH] | 351
- N-H: [NH]Nc1nccnc1S + [H] | 343
- S-H: NNc1nccnc1[S] + [H] | 335
- N-H: N[N]c1nccnc1S + [H] | 307
- N-N: [NH2] + [NH]c1nccnc1S | 232

CS(=O)(=O)c1cscc1Cl:

- C-H: CS(=O)(=O)c1[c]scc1Cl + [H] | 503
- C-H: CS(=O)(=O)c1cs[c]c1Cl + [H] | 501
- C-H: [CH2]S(=O)(=O)c1cscc1Cl + [H] | 437
- C-Cl: CS(=O)(=O)c1[c]csc1 + [Cl] | 408
- C-S: C[S](=O)=O + Clc1[c]csc1 | 354
- C-S: [CH3] + O=[S](=O)c1cscc1Cl | 308

C#Cc1ncnc2c1NC(C(C)=O)C(C=C)C2:

- C-C: [C]#C + C=CC1Cc2ncn[c]c2NC1C(C)=O | 561
- C-H: [C]#Cc1ncnc2c1NC(C(C)=O)C(C=C)C2 + [H] | 534
- C-H: [CH]=CC1Cc2ncnc(C#C)c2NC1C(C)=O + [H] | 464
- C-H: C#Cc1n[c]nc2c1NC(C(C)=O)C(C=C)C2 + [H] | 459
- C-H: C#Cc1ncnc2c1NC(C(C)=O)C([C]=C)C2 + [H] | 452
- C-C: C#Cc1ncnc2c1NC(C(C)=O)[CH]C2 + [CH]=C | 424
- C-H: C#Cc1ncnc2c1NC(C([CH2])=O)C(C=C)C2 + [H] | 405
- N-H: C#Cc1ncnc2c1[N]C(C(C)=O)C(C=C)C2 + [H] | 383
- C-H: C#Cc1ncnc2c1NC(C(C)=O)[C](C=C)C2 + [H] | 366
- C-H: C#Cc1ncnc2c1NC(C(C)=O)C(C=C)[CH]2 + [H] | 362
- C-C: C#Cc1ncnc2c1NC([C]=O)C(C=C)C2 + [CH3] | 362
- C-H: C#Cc1ncnc2c1N[C](C(C)=O)C(C=C)C2 + [H] | 314
- C-C: C#Cc1ncnc2c1N[CH]C(C=C)C2 + C[C]=O | 312

CNC(=O)c1cccc(O)c1:

- C-H: CNC(=O)c1cc[c]c(O)c1 + [H] | 478
- C-H: CNC(=O)c1c[c]cc(O)c1 + [H] | 472
- C-H: CNC(=O)c1[c]c(O)ccc1 + [H] | 471
- C-O: CNC(=O)c1c[c]ccc1 + [OH] | 469
- C-H: CNC(=O)c1[c]ccc(O)c1 + [H] | 468
- N-H: C[N]C(=O)c1cccc(O)c1 + [H] | 444
- C-C: CN[C]=O + Oc1c[c]ccc1 | 425
- C-N: C[NH] + O=[C]c1cccc(O)c1 | 404
- C-N: [CH3] + [NH]C(=O)c1cccc(O)c1 | 391
- C-H: [CH2]NC(=O)c1cccc(O)c1 + [H] | 390
- O-H: CNC(=O)c1cccc([O])c1 + [H] | 370

CC#CC(O)CCC(=O)O:

- C-C: [CH3] + [C]#CC(O)CCC(=O)O | 521
- C-C: [C]#CC + O=C(O)CC[CH]O | 489
- O-H: CC#CC(O)CCC([O])=O + [H] | 459
- C-O: CC#CC(O)CC[C]=O + [OH] | 458
- O-H: CC#CC([O])CCC(=O)O + [H] | 447
- C-H: CC#CC(O)[CH]CC(=O)O + [H] | 415
- C-H: CC#CC(O)C[CH]C(=O)O + [H] | 394
- C-C: [CH2]CC(O)C#CC + O=[C]O | 392
- C-H: [CH2]C#CC(O)CCC(=O)O + [H] | 382
- C-C: [CH2]C(O)C#CC + [CH2]C(=O)O | 371
- C-H: CC#C[C](O)CCC(=O)O + [H] | 350
- C-O: CC#C[CH]CCC(=O)O + [OH] | 349
- C-C: CC#C[CH]O + [CH2]CC(=O)O | 318

O=C(O)CC=C(C1CC1)[N+](=O)[O-]:

- C-C: O=C(O)CC=[C][N+](=O)[O-] + [CH]1CC1 | 489
- O-H: [O]C(=O)CC=C(C1CC1)[N+](=O)[O-] + [H] | 463
- C-O: O=[C]CC=C(C1CC1)[N+](=O)[O-] + [OH] | 460
- C-H: O=C(O)CC=C(C1[CH]C1)[N+](=O)[O-] + [H] | 459
- C-H: O=C(O)C[C]=C(C1CC1)[N+](=O)[O-] + [H] | 459
- C-C: [CH2]C(=O)O + [CH]=C(C1CC1)[N+](=O)[O-] | 411
- C-H: O=C(O)CC=C([C]1CC1)[N+](=O)[O-] + [H] | 402
- C-H: O=C(O)[CH]C=C(C1CC1)[N+](=O)[O-] + [H] | 341
- C-C: O=[C]O + [CH2]C=C(C1CC1)[N+](=O)[O-] | 315
- C-N: O=C(O)CC=[C]C1CC1 + O=[N+][O-] | 283

O=C(O)C(CCO)C(=O)O:

- O-H: [O]C(=O)C(CCO)C(=O)O + [H] | 465
- C-O: O=[C]C(CCO)C(=O)O + [OH] | 461
- O-H: [O]CCC(C(=O)O)C(=O)O + [H] | 441
- C-H: O=C(O)C([CH]CO)C(=O)O + [H] | 418
- C-O: [CH2]CC(C(=O)O)C(=O)O + [OH] | 402
- C-H: O=C(O)C(C[CH]O)C(=O)O + [H] | 401
- C-C: [CH2]C(C(=O)O)C(=O)O + [CH2]O | 373
- C-H: O=C(O)[C](CCO)C(=O)O + [H] | 368
- C-C: O=C(O)[CH]C(=O)O + [CH2]CO | 350
- C-C: O=[C]O + O=C(O)[CH]CCO | 348

COC(=O)c1cc(Br)cc(C=O)n1:

- C-H: COC(=O)c1cc(Br)[c]c(C=O)n1 + [H] | 489
- C-H: COC(=O)c1[c]c(Br)cc(C=O)n1 + [H] | 487
- C-O: C[O] + O=[C]c1cc(Br)cc(C=O)n1 | 424
- C-C: CO[C]=O + O=Cc1cc(Br)c[c]n1 | 421
- C-H: [CH2]OC(=O)c1cc(Br)cc(C=O)n1 + [H] | 416
- C-H: COC(=O)c1cc(Br)cc([C]=O)n1 + [H] | 393
- C-C: COC(=O)c1cc(Br)c[c]n1 + [CH]=O | 391
- C-O: [CH3] + [O]C(=O)c1cc(Br)cc(C=O)n1 | 372
- C-Br: COC(=O)c1c[c]cc(C=O)n1 + [Br] | 338